## Bond lengths and angles (calculated, isolated molecules, atoms numbered as in the SMILES, hydrogens last)

### CC[C@@H]1CC[C@@H](OC)N(C#N)C1

{"bond": "C1-C2", "length_angstrom": 1.523}
{"bond": "C2-C3", "length_angstrom": 1.530}
{"bond": "C3-C4", "length_angstrom": 1.532}
{"bond": "C4-C5", "length_angstrom": 1.528}
{"bond": "C5-C6", "length_angstrom": 1.518}
{"bond": "C6-O7", "length_angstrom": 1.396}
{"bond": "O7-C8", "length_angstrom": 1.417}
{"bond": "C6-N9", "length_angstrom": 1.472}
{"bond": "N9-C10", "length_angstrom": 1.332}
{"bond": "C10#N11", "length_angstrom": 1.164}
{"bond": "N9-C12", "length_angstrom": 1.470}
{"bond": "C12-C3", "length_angstrom": 1.527}

{"angle": "C1-C2-C3", "value_degrees": 113.8}
{"angle": "C2-C3-C4", "value_degrees": 112.2}
{"angle": "C2-C3-C12", "value_degrees": 113.1}
{"angle": "C4-C3-C12", "value_degrees": 108.3}
{"angle": "C3-C4-C5", "value_degrees": 112.0}
{"angle": "C4-C5-C6", "value_degrees": 111.6}
{"angle": "C5-C6-O7", "value_degrees": 108.0}
{"angle": "C5-C6-N9", "value_degrees": 111.1}
{"angle": "O7-C6-N9", "value_degrees": 109.4}
{"angle": "C6-O7-C8", "value_degrees": 113.1}
{"angle": "C6-N9-C10", "value_degrees": 117.0}
{"angle": "C6-N9-C12", "value_degrees": 115.2}
{"angle": "C10-N9-C12", "value_degrees": 118.1}
{"angle": "N9-C10-N11", "value_degrees": 178.3}

### CC[C@@H]1CC[C@H](OC)N(C#N)C1

{"bond": "C1-C2", "length_angstrom": 1.523}
{"bond": "C2-C3", "length_angstrom": 1.525}
{"bond": "C3-C4", "length_angstrom": 1.528}
{"bond": "C4-C5", "length_angstrom": 1.526}
{"bond": "C5-C6", "length_angstrom": 1.517}
{"bond": "C6-O7", "length_angstrom": 1.394}
{"bond": "O7-C8", "length_angstrom": 1.418}
{"bond": "C6-N9", "length_angstrom": 1.477}
{"bond": "N9-C10", "length_angstrom": 1.338}
{"bond": "C10#N11", "length_angstrom": 1.163}
{"bond": "N9-C12", "length_angstrom": 1.472}
{"bond": "C12-C3", "length_angstrom": 1.524}

{"angle": "C1-C2-C3", "value_degrees": 113.8}
{"angle": "C2-C3-C4", "value_degrees": 113.0}
{"angle": "C2-C3-C12", "value_degrees": 109.8}
{"angle": "C4-C3-C12", "value_degrees": 109.0}
{"angle": "C3-C4-C5", "value_degrees": 111.3}
{"angle": "C4-C5-C6", "value_degrees": 111.6}
{"angle": "C5-C6-O7", "value_degrees": 108.2}
{"angle": "C5-C6-N9", "value_degrees": 110.9}
{"angle": "O7-C6-N9", "value_degrees": 109.2}
{"angle": "C6-O7-C8", "value_degrees": 113.2}
{"angle": "C6-N9-C10", "value_degrees": 114.8}
{"angle": "C6-N9-C12", "value_degrees": 114.1}
{"angle": "C10-N9-C12", "value_degrees": 115.9}
{"angle": "N9-C10-N11", "value_degrees": 178.4}

### CC[C@@H]1CC[C@@H](S(=O)(=O)CSC#N)C[C@@H]1C(C)C

{"bond": "C1-C2", "length_angstrom": 1.524}
{"bond": "C2-C3", "length_angstrom": 1.528}
{"bond": "C3-C4", "length_angstrom": 1.528}
{"bond": "C4-C5", "length_angstrom": 1.525}
{"bond": "C5-C6", "length_angstrom": 1.522}
{"bond": "C6-S7", "length_angstrom": 1.780}
{"bond": "S7=O8", "length_angstrom": 1.434}
{"bond": "S7=O9", "length_angstrom": 1.435}
{"bond": "S7-C10", "length_angstrom": 1.798}
{"bond": "C10-S11", "length_angstrom": 1.806}
{"bond": "S11-C12", "length_angstrom": 1.690}
{"bond": "C12#N13", "length_angstrom": 1.162}
{"bond": "C6-C14", "length_angstrom": 1.532}
{"bond": "C14-C15", "length_angstrom": 1.537}
{"bond": "C15-C16", "length_angstrom": 1.546}
{"bond": "C16-C17", "length_angstrom": 1.528}
{"bond": "C16-C18", "length_angstrom": 1.528}
{"bond": "C15-C3", "length_angstrom": 1.545}

{"angle": "C1-C2-C3", "value_degrees": 113.5}
{"angle": "C2-C3-C4", "value_degrees": 112.1}
{"angle": "C2-C3-C15", "value_degrees": 112.7}
{"angle": "C4-C3-C15", "value_degrees": 113.6}
{"angle": "C3-C4-C5", "value_degrees": 111.4}
{"angle": "C4-C5-C6", "value_degrees": 109.4}
{"angle": "C5-C6-S7", "value_degrees": 111.9}
{"angle": "C5-C6-C14", "value_degrees": 111.9}
{"angle": "S7-C6-C14", "value_degrees": 107.6}
{"angle": "C6-S7-O8", "value_degrees": 109.0}
{"angle": "C6-S7-O9", "value_degrees": 109.8}
{"angle": "C6-S7-C10", "value_degrees": 105.0}
{"angle": "O8-S7-O9", "value_degrees": 120.2}
{"angle": "O8-S7-C10", "value_degrees": 106.7}

### CC[C@@H]1CC[C@H](S(=O)(=O)CSC#N)C[C@@H]1C(C)C

{"bond": "C1-C2", "length_angstrom": 1.525}
{"bond": "C2-C3", "length_angstrom": 1.533}
{"bond": "C3-C4", "length_angstrom": 1.534}
{"bond": "C4-C5", "length_angstrom": 1.526}
{"bond": "C5-C6", "length_angstrom": 1.530}
{"bond": "C6-S7", "length_angstrom": 1.780}
{"bond": "S7=O8", "length_angstrom": 1.435}
{"bond": "S7=O9", "length_angstrom": 1.433}
{"bond": "S7-C10", "length_angstrom": 1.798}
{"bond": "C10-S11", "length_angstrom": 1.807}
{"bond": "S11-C12", "length_angstrom": 1.690}
{"bond": "C12#N13", "length_angstrom": 1.162}
{"bond": "C6-C14", "length_angstrom": 1.524}
{"bond": "C14-C15", "length_angstrom": 1.532}
{"bond": "C15-C16", "length_angstrom": 1.544}
{"bond": "C16-C17", "length_angstrom": 1.525}
{"bond": "C16-C18", "length_angstrom": 1.528}
{"bond": "C15-C3", "length_angstrom": 1.542}

{"angle": "C1-C2-C3", "value_degrees": 113.8}
{"angle": "C2-C3-C4", "value_degrees": 112.7}
{"angle": "C2-C3-C15", "value_degrees": 114.7}
{"angle": "C4-C3-C15", "value_degrees": 107.8}
{"angle": "C3-C4-C5", "value_degrees": 112.6}
{"angle": "C4-C5-C6", "value_degrees": 108.9}
{"angle": "C5-C6-S7", "value_degrees": 108.0}
{"angle": "C5-C6-C14", "value_degrees": 111.6}
{"angle": "S7-C6-C14", "value_degrees": 111.9}
{"angle": "C6-S7-O8", "value_degrees": 109.5}
{"angle": "C6-S7-O9", "value_degrees": 109.0}
{"angle": "C6-S7-C10", "value_degrees": 105.5}
{"angle": "O8-S7-O9", "value_degrees": 120.3}
{"angle": "O8-S7-C10", "value_degrees": 104.8}

### CC[C@@H]1CC[C@H](S(=O)(=O)Nc2cc(C(=O)OC)nnn2)OC1

{"bond": "C1-C2", "length_angstrom": 1.523}
{"bond": "C2-C3", "length_angstrom": 1.529}
{"bond": "C3-C4", "length_angstrom": 1.532}
{"bond": "C4-C5", "length_angstrom": 1.529}
{"bond": "C5-C6", "length_angstrom": 1.521}
{"bond": "C6-S7", "length_angstrom": 1.793}
{"bond": "S7=O8", "length_angstrom": 1.423}
{"bond": "S7=O9", "length_angstrom": 1.424}
{"bond": "S7-N10", "length_angstrom": 1.644}
{"bond": "N10-C11", "length_angstrom": 1.383}
{"bond": "C11:C12", "length_angstrom": 1.389}
{"bond": "C12:C13", "length_angstrom": 1.374}
{"bond": "C13-C14", "length_angstrom": 1.501}
{"bond": "C14=O15", "length_angstrom": 1.207}
{"bond": "C14-O16", "length_angstrom": 1.324}
{"bond": "O16-C17", "length_angstrom": 1.434}
{"bond": "C13:N18", "length_angstrom": 1.342}
{"bond": "N18:N19", "length_angstrom": 1.314}
{"bond": "N19:N20", "length_angstrom": 1.322}
{"bond": "C6-O21", "length_angstrom": 1.402}
{"bond": "O21-C22", "length_angstrom": 1.429}
{"bond": "C22-C3", "length_angstrom": 1.520}
{"bond": "N20:C11", "length_angstrom": 1.336}

{"angle": "C1-C2-C3", "value_degrees": 113.8}
{"angle": "C2-C3-C4", "value_degrees": 112.2}
{"angle": "C2-C3-C22", "value_degrees": 112.6}
{"angle": "C4-C3-C22", "value_degrees": 107.9}
{"angle": "C3-C4-C5", "value_degrees": 111.2}
{"angle": "C4-C5-C6", "value_degrees": 109.1}
{"angle": "C5-C6-S7", "value_degrees": 109.8}
{"angle": "C5-C6-O21", "value_degrees": 113.2}
{"angle": "S7-C6-O21", "value_degrees": 105.3}
{"angle": "C6-S7-O8", "value_degrees": 108.2}
{"angle": "C6-S7-O9", "value_degrees": 107.4}
{"angle": "C6-S7-N10", "value_degrees": 103.8}
{"angle": "O8-S7-O9", "value_degrees": 122.3}
{"angle": "O8-S7-N10", "value_degrees": 108.4}

### CC[C@@H]1CC[C@@H](S(N)(=O)=O)[C@H]2SCC[C@]2(O)C1

{"bond": "C1-C2", "length_angstrom": 1.523}
{"bond": "C2-C3", "length_angstrom": 1.531}
{"bond": "C3-C4", "length_angstrom": 1.531}
{"bond": "C4-C5", "length_angstrom": 1.532}
{"bond": "C5-C6", "length_angstrom": 1.537}
{"bond": "C6-S7", "length_angstrom": 1.803}
{"bond": "S7-N8", "length_angstrom": 1.638}
{"bond": "S7=O9", "length_angstrom": 1.429}
{"bond": "S7=O10", "length_angstrom": 1.440}
{"bond": "C6-C11", "length_angstrom": 1.537}
{"bond": "C11-S12", "length_angstrom": 1.841}
{"bond": "S12-C13", "length_angstrom": 1.812}
{"bond": "C13-C14", "length_angstrom": 1.516}
{"bond": "C14-C15", "length_angstrom": 1.531}
{"bond": "C15-O16", "length_angstrom": 1.414}
{"bond": "C15-C17", "length_angstrom": 1.526}
{"bond": "C17-C3", "length_angstrom": 1.526}
{"bond": "C15-C11", "length_angstrom": 1.559}

{"angle": "C1-C2-C3", "value_degrees": 114.7}
{"angle": "C2-C3-C4", "value_degrees": 109.3}
{"angle": "C2-C3-C17", "value_degrees": 110.3}
{"angle": "C4-C3-C17", "value_degrees": 114.4}
{"angle": "C3-C4-C5", "value_degrees": 115.1}
{"angle": "C4-C5-C6", "value_degrees": 114.1}
{"angle": "C5-C6-S7", "value_degrees": 107.9}
{"angle": "C5-C6-C11", "value_degrees": 114.4}
{"angle": "S7-C6-C11", "value_degrees": 115.7}
{"angle": "C6-S7-N8", "value_degrees": 103.6}
{"angle": "C6-S7-O9", "value_degrees": 108.0}
{"angle": "C6-S7-O10", "value_degrees": 109.0}
{"angle": "N8-S7-O9", "value_degrees": 105.2}
{"angle": "N8-S7-O10", "value_degrees": 110.6}